**Calculated conformers (gas phase, atoms numbered as in the SMILES, hydrogens last, ±0.004 eV)**

O=C(O)[C@@H]1OCN[C@H]2CCCC[C@@H]21

conformer  shape                                                                                                                                                                        energy above the lowest (eV)
1          O1-C2-O3-H14 1°; O1-C2-C4-O5 45°; C2 on C4 axial; C9 on C8 equatorial; C12 on C13 equatorial; N7 on C8 equatorial; C4 on C13 equatorial                                      0.000
2          O1-C2-O3-H14 -176°; O1-C2-C4-O5 151°; C2 on C4 axial; C9 on C8 equatorial; C12 on C13 equatorial; N7 on C8 equatorial; C4 on C13 equatorial; hydrogen bond O3-H···O5 2.00 Å  0.022
3          O1-C2-O3-H14 1°; O1-C2-C4-O5 44°; C2 on C4 axial; C9 on C8 equatorial; C12 on C13 equatorial; N7 on C8 equatorial; C4 on C13 equatorial                                      0.144
4          O1-C2-O3-H14 177°; O1-C2-C4-O5 178°; hydrogen bond O3-H···O5 1.86 Å                                                                                                          0.153
5          O1-C2-O3-H14 -176°; O1-C2-C4-O5 152°; C2 on C4 axial; C9 on C8 equatorial; C12 on C13 equatorial; N7 on C8 equatorial; C4 on C13 equatorial; hydrogen bond O3-H···O5 1.99 Å  0.168

O=C(O)[C@@H]1OCN[C@H]2CCCC[C@H]21

conformer  shape                                                                                                                                 energy above the lowest (eV)
1          O1-C2-O3-H14 2°; O1-C2-C4-O5 -137°; C2 on C4 equatorial; C9 on C8 axial; C12 on C13 equatorial; N7 on C8 equatorial; C4 on C13 axial  0.000
2          O1-C2-O3-H14 0°; O1-C2-C4-O5 46°; C2 on C4 equatorial; C9 on C8 axial; C12 on C13 equatorial; N7 on C8 equatorial; C4 on C13 axial    0.015
3          O1-C2-O3-H14 179°; O1-C2-C4-O5 -178°; hydrogen bond O3-H···O5 1.87 Å                                                                  0.203
4          O1-C2-O3-H14 2°; O1-C2-C4-O5 -139°                                                                                                    0.214
5          O1-C2-O3-H14 -180°; O1-C2-C4-O5 -178°; hydrogen bond O3-H···O5 1.88 Å                                                                 0.239

O=C(O)[C@@H]1SC[C@@]2(C(=O)O)CSCC[C@@H]12

conformer  shape                                                                                                                              energy above the lowest (eV)
1          O1-C2-O3-H16 -2°; O1-C2-C4-S5 103°; C6-C7-C8-O9 -104°; C7-C8-O10-H20 -179°; C6 on C7 equatorial; C8 on C7 axial; C4 on C15 axial   0.000
2          O1-C2-O3-H16 -3°; O1-C2-C4-S5 104°; C6-C7-C8-O9 77°; C7-C8-O10-H20 177°; C6 on C7 equatorial; C8 on C7 axial; C4 on C15 axial      0.033
3          O1-C2-O3-H16 2°; O1-C2-C4-S5 -107°; C6-C7-C8-O9 -103°; C7-C8-O10-H20 -179°; C6 on C7 equatorial; C8 on C7 axial; C4 on C15 axial   0.040
4          O1-C2-O3-H16 1°; O1-C2-C4-S5 15°; C6-C7-C8-O9 31°; C7-C8-O10-H20 -179°; C6 on C7 axial; C8 on C7 equatorial; C4 on C15 equatorial  0.137

O=C(O)[C@@H]1SC[C@@]2(C(=O)O)CSCC[C@H]12

conformer  shape                                                                                                                                                                  energy above the lowest (eV)
1          O1-C2-O3-H16 -175°; O1-C2-C4-S5 -172°; C6-C7-C8-O9 -108°; C7-C8-O10-H20 -180°; C6 on C7 equatorial; C8 on C7 axial; C4 on C15 equatorial                               0.000
2          O1-C2-O3-H16 -178°; O1-C2-C4-S5 -173°; C6-C7-C8-O9 58°; C7-C8-O10-H20 179°; C6 on C7 equatorial; C8 on C7 axial; C4 on C15 equatorial                                  0.029
3          O1-C2-O3-H16 1°; O1-C2-C4-S5 -1°; C6-C7-C8-O9 60°; C7-C8-O10-H20 176°; C6 on C7 equatorial; C8 on C7 axial; C4 on C15 equatorial                                       0.076
4          O1-C2-O3-H16 -175°; O1-C2-C4-S5 -160°; C6-C7-C8-O9 -14°; C7-C8-O10-H20 -6°; C6 on C7 equatorial; C8 on C7 axial; C4 on C15 equatorial; hydrogen bond O3-H···O9 2.17 Å  0.100
5          O1-C2-O3-H16 -3°; O1-C2-C4-S5 98°; C6-C7-C8-O9 66°; C7-C8-O10-H20 11°; C6 on C7 equatorial; C8 on C7 axial; C4 on C15 equatorial; hydrogen bond O10-H···O1 1.72 Å      0.122

O=C(O)[C@@H]1SC[C@]2(C(=O)O)CSCC[C@@H]12

conformer  shape                                                                                                                                   energy above the lowest (eV)
1          O1-C2-O3-H16 -2°; O1-C2-C4-S5 106°; C6-C7-C8-O9 110°; C7-C8-O10-H20 180°; C6 on C7 equatorial; C8 on C7 axial; C4 on C15 equatorial     0.000
2          O1-C2-O3-H16 -2°; O1-C2-C4-S5 104°; C6-C7-C8-O9 -65°; C7-C8-O10-H20 -179°; C6 on C7 equatorial; C8 on C7 axial; C4 on C15 equatorial    0.055
3          O1-C2-O3-H16 175°; O1-C2-C4-S5 -162°; C6-C7-C8-O9 109°; C7-C8-O10-H20 179°; C6 on C7 equatorial; C8 on C7 axial; C4 on C15 equatorial   0.103
4          O1-C2-O3-H16 175°; O1-C2-C4-S5 -162°; C6-C7-C8-O9 -65°; C7-C8-O10-H20 -179°; C6 on C7 equatorial; C8 on C7 axial; C4 on C15 equatorial  0.150
5          O1-C2-O3-H16 -2°; O1-C2-C4-S5 106°; C6-C7-C8-O9 21°; C7-C8-O10-H20 3°; C6 on C7 equatorial; C8 on C7 axial; C4 on C15 equatorial        0.225

O=C(O)[C@@H]1SC[C@]2(C(=O)O)CSCC[C@H]12

conformer  shape                                                                                                                                energy above the lowest (eV)
1          O1-C2-O3-H16 -1°; O1-C2-C4-S5 7°; C6-C7-C8-O9 133°; C7-C8-O10-H20 -178°; C6 on C7 axial; C8 on C7 equatorial; C4 on C15 equatorial   0.000
2          O1-C2-O3-H16 0°; O1-C2-C4-S5 150°; C6-C7-C8-O9 133°; C7-C8-O10-H20 -178°; C6 on C7 axial; C8 on C7 equatorial; C4 on C15 equatorial  0.009
3          O1-C2-O3-H16 -2°; O1-C2-C4-S5 81°; C6-C7-C8-O9 122°; C7-C8-O10-H20 -177°                                                             0.012
4          O1-C2-O3-H16 0°; O1-C2-C4-S5 148°; C6-C7-C8-O9 -25°; C7-C8-O10-H20 176°; C6 on C7 axial; C8 on C7 equatorial; C4 on C15 equatorial   0.036
5          O1-C2-O3-H16 0°; O1-C2-C4-S5 6°; C6-C7-C8-O9 -30°; C7-C8-O10-H20 176°; C6 on C7 axial; C8 on C7 equatorial; C4 on C15 equatorial     0.037